**Conformers, computed (isolated molecules, atoms numbered as in the SMILES, hydrogens last, ±0.4 kJ/mol)**

**C#CC(=O)/C=C\[C@@H](O)CCO**

| conformer | shape | relative energy (kJ/mol) |
| --- | --- | --- |
| 1 | C2-C3-C5-C6 161°; C5-C6-C7-O8 71°; C6-C7-O8-H16 -71°; C6-C7-C9-C10 180°; C7-C9-C10-O11 74°; hydrogen bond O8-H···O4 1.96 Å; hydrogen bond O11-H···O8 1.98 Å | 0.0 |
| 2 | C2-C3-C5-C6 -167°; C5-C6-C7-O8 157°; C6-C7-O8-H16 168°; C6-C7-C9-C10 167°; C7-C9-C10-O11 60°; hydrogen bond O8-H···O11 1.97 Å | 1.9 |
| 3 | C2-C3-C5-C6 -165°; C5-C6-C7-O8 149°; C6-C7-O8-H16 -72°; C6-C7-C9-C10 -177°; C7-C9-C10-O11 76°; hydrogen bond O11-H···O8 2.01 Å | 7.0 |
| 4 | C2-C3-C5-C6 -166°; C5-C6-C7-O8 150°; C6-C7-O8-H16 81°; C6-C7-C9-C10 -50°; C7-C9-C10-O11 -56°; hydrogen bond O8-H···O11 1.98 Å | 7.3 |
| 5 | C2-C3-C5-C6 160°; C5-C6-C7-O8 74°; C6-C7-O8-H16 -72°; C6-C7-C9-C10 67°; C7-C9-C10-O11 61°; hydrogen bond O8-H···O4 2.03 Å | 12.1 |

**FCC[P@@H]S**

| conformer | shape | relative energy (kJ/mol) |
| --- | --- | --- |
| 1 | F1-C2-C3-P4 178°; C2-C3-P4-S5 -55°; C3-P4-S5-H11 -120° | 0.0 |
| 2 | F1-C2-C3-P4 178°; C2-C3-P4-S5 80°; C3-P4-S5-H11 -121° | 3.4 |
| 3 | F1-C2-C3-P4 -54°; C2-C3-P4-S5 -42°; C3-P4-S5-H11 60° | 4.0 |
| 4 | F1-C2-C3-P4 62°; C2-C3-P4-S5 -173°; C3-P4-S5-H11 -117° | 4.9 |
| 5 | F1-C2-C3-P4 178°; C2-C3-P4-S5 77°; C3-P4-S5-H11 51° | 7.1 |

11
FCC[P@@H]S conformer 1, 0.0 kJ/mol
F 1.4145 -1.5935 1.3988
C 0.4270 -0.6889 1.0272
C 0.8682 0.0762 -0.1939
P -0.3678 1.2831 -0.8419
S -2.0802 0.0661 -1.1077
H -0.4802 -1.2585 0.8310
H 0.2609 -0.0201 1.8718
H 1.7713 0.6490 0.0287
H 1.1048 -0.6128 -1.0054
H -0.7593 1.8009 0.4131
H -2.1592 0.2985 -2.4216

11
FCC[P@@H]S conformer 2, 3.4 kJ/mol
F 1.7243 1.8580 -0.5279
C 1.2061 0.6828 -0.0007
C -0.0257 0.2803 -0.7733
P -0.7004 -1.3230 -0.1428
S -1.7481 -0.6820 1.5795
H 0.9711 0.8684 1.0471
H 1.9831 -0.0788 -0.0669
H -0.7728 1.0712 -0.7265
H 0.2378 0.1142 -1.8203
H -1.8236 -1.3438 -0.9938
H -1.0519 -1.4474 2.4256

11
FCC[P@@H]S conformer 3, 4.0 kJ/mol
F 0.5999 0.5895 -1.5322
C 0.4773 -0.6161 -0.8506
C -0.7875 -0.6270 -0.0281
P -1.0489 0.7672 1.1583
S 0.8435 1.0483 2.0466
H 1.3572 -0.7266 -0.2184
H 0.4691 -1.4100 -1.5966
H -1.6633 -0.6193 -0.6820
H -0.8207 -1.5559 0.5444
H -0.9761 1.8092 0.2139
H 1.5495 1.3405 0.9448

11
FCC[P@@H]S conformer 4, 4.9 kJ/mol
F -1.3462 -0.8716 1.6228
C -1.5029 -0.5973 0.2687
C -0.4025 0.3286 -0.1937
P 1.2655 -0.4545 0.0003
S 2.5180 1.1796 -0.4838
H -1.4755 -1.5500 -0.2603
H -2.4835 -0.1410 0.1408
H -0.5353 0.5227 -1.2597
H -0.4598 1.2818 0.3300
H 1.3710 -0.2911 1.3948
H 3.0513 0.5927 -1.5599

**CO[C@@H](CCF)CC(C)C**

| conformer | shape | relative energy (kJ/mol) |
| --- | --- | --- |
| 1 | C1-O2-C3-C4 153°; O2-C3-C4-C5 -62°; C3-C4-C5-F6 -63°; O2-C3-C7-C8 178°; C3-C7-C8-C9 -179° | 0.0 |
| 2 | C1-O2-C3-C4 158°; O2-C3-C4-C5 -67°; C3-C4-C5-F6 -65°; O2-C3-C7-C8 142°; C3-C7-C8-C9 60° | 4.3 |
| 3 | C1-O2-C3-C4 69°; O2-C3-C4-C5 55°; C3-C4-C5-F6 -173°; O2-C3-C7-C8 60°; C3-C7-C8-C9 -178° | 4.3 |
| 4 | C1-O2-C3-C4 81°; O2-C3-C4-C5 -167°; C3-C4-C5-F6 -73°; O2-C3-C7-C8 57°; C3-C7-C8-C9 -180° | 6.2 |
| 5 | C1-O2-C3-C4 121°; O2-C3-C4-C5 -62°; C3-C4-C5-F6 -179°; O2-C3-C7-C8 63°; C3-C7-C8-C9 -170° | 6.5 |